Isomers of C7H9N, calculated (isolated molecules, 298.15 K, ±1.5 kJ/mol)

| isomer | enthalpy above the lowest of these (kJ/mol) |
| --- | --- |
| C=Cc1ccc(C)[nH]1 | 0 |
| C=C(C)c1ccc[nH]1 | 2 |
| C#C/N=C/C=C/CC | 221 |